Calculated bonds broken and formed (gas phase, 298.15 K, bond dissociation enthalpies in kcal/mol, machine-learned potential, ±0.5 kcal/mol):

Cc1ccc(C2=NCCO2)cc1 + hydrogen, [H][H] → methane, C + c1ccc(C2=NCCO2)cc1: ΔH -9.9 kcal/mol
  broken: C-C in Cc1ccc(C2=NCCO2)cc1 103.5, H-H in hydrogen, [H][H] 104.1
  formed: C-H in methane, C 104.7, C-H in c1ccc(C2=NCCO2)cc1 112.8

ClC1=NCCO1 + chloromethane, CCl → methane, C + ClC1=NC(Cl)CO1: ΔH -5.8 kcal/mol
  broken: H-C in ClC1=NCCO1 88.3, C-Cl in chloromethane, CCl 83.6
  formed: H-C in methane, C 104.7, C-Cl in ClC1=NC(Cl)CO1 73.0